**Calculated heats of reaction (gas phase, 298.15 K, ±2 kJ/mol)**

reaction,ΔH (kJ/mol),Gibbs energy of reaction (kJ/mol)
CCNC(=O)OCO + O (water) -> CCNC(=O)O + OCO,16,10
CCNC(=O)OCO + O (water) -> CCN (ethylamine) + O=C(O)OCO,42,39
CCNC(=O)OCO -> CCNC(=O)OC=O + [H][H] (hydrogen),56,17
CCNC(=O)OCO + ClCl (chlorine) -> CCNC(=O)OC(O)Cl + Cl (hydrogen chloride),-128,-124
CCNC(=O)OCO + ClCl (chlorine) -> O=C(NCCCl)OCO + Cl (hydrogen chloride),-120,-116
CCNC(=O)OCO + C (methane) -> CC (ethane) + CNC(=O)OCO,20,14
CCOC(=O)NC + O (water) -> CCOC(=O)O + CN (methylamine),36,34
CCOC(=O)NC + C (methane) -> CC (ethane) + CNC(=O)OC,23,19
CCOC(=O)NC + ClCl (chlorine) -> CNC(=O)OC(C)Cl + Cl (hydrogen chloride),-132,-130
CCOC(=O)NC + ClCl (chlorine) -> CNC(=O)OCCCl + Cl (hydrogen chloride),-115,-113
CCOC(=O)NC + O (water) -> CCO (ethanol) + CNC(=O)O,17,11
CCOC(=O)NCBr + ClCl (chlorine) -> CCOC(=O)NC(Cl)Br + Cl (hydrogen chloride),-103,-101
CCOC(=O)NCBr + N (ammonia) -> CCOC(=O)NCN + Br (hydrogen bromide),8,10
CCOC(=O)NCBr + Cl (hydrogen chloride) -> CCOC(=O)NCCl + Br (hydrogen bromide),9,8
CCOC(=O)NCBr + O (water) -> CCO (ethanol) + O=C(O)NCBr,20,13
CCOC(=O)NCBr + O (water) -> CCOC(=O)O + NCBr,19,13
CCOC(=O)NCBr + ClCl (chlorine) -> CC(Cl)OC(=O)NCBr + Cl (hydrogen chloride),-123,-119
CCOC(=O)NCBr + C (methane) -> CC (ethane) + COC(=O)NCBr,24,19